Torsional profiles (computed, isolated molecules, the rest relaxed at each angle, atoms numbered as in the SMILES, hydrogens last, from a machine-learned potential, ±0.004 eV)

Cc1ccc(-c2ccco2)cc1:

| C4-C5-C6-C7 angle (degrees) | relative energy (eV) |
| --- | --- |
| -120 | 0.105 |
| -60 | 0.109 |
| 0 | 0.000 |
| 60 | 0.109 |
| 120 | 0.105 |
| 180 | 0.000 |

CC(C)C1C=CC=CC=C1:

| C1-C2-C4-C5 angle (degrees) | relative energy (eV) |
| --- | --- |
| -120 | 0.222 |
| -60 | 0.040 |
| 0 | 0.329 |
| 60 | 0.040 |
| 120 | 0.222 |
| 180 | 0.000 |

COC[C@@H]1CC[C@@H](C)C1:

| C1-O2-C3-C4 angle (degrees) | relative energy (eV) |
| --- | --- |
| -120 | 0.110 |
| -60 | 0.039 |
| 0 | 0.312 |
| 60 | 0.131 |
| 120 | 0.107 |
| 180 | 0.000 |

C[Si](C)(C)c1cc(=O)c2ccccc2o1:

| C1-Si2-C5-C6 angle (degrees) | relative energy (eV) |
| --- | --- |
| -120 | 0.000 |
| -60 | 0.053 |
| 0 | 0.001 |
| 60 | 0.053 |
| 120 | 0.000 |
| 180 | 0.053 |